A distorted molecule: calculated positions (Å) and forces (eV/Å, ±0.009); atoms in the order of the SMILES, hydrogens last

C=C(/C=C/C(C)C)CN

Energy above the relaxed shape: 1.649 eV

24
positions, forces
C 0.237 2.489 1.488 -3.731 -1.407 2.844
C -0.227 1.244 1.285 2.804 0.486 -2.149
C 0.489 0.517 0.127 -4.232 -2.505 2.594
C 0.084 -0.733 -0.250 1.370 0.397 0.483
C 0.742 -1.539 -1.353 -2.145 3.019 -1.059
C 1.809 -0.739 -2.062 2.679 -4.935 -0.820
C -0.387 -1.858 -2.324 0.061 -0.573 -2.984
C -1.238 0.562 2.096 -2.463 -1.026 -0.111
N -1.951 1.302 3.191 5.973 -4.716 3.228
H 0.946 2.907 0.924 2.593 1.489 -2.078
H -0.259 3.081 2.260 0.444 0.071 -0.166
H 1.243 1.004 -0.359 1.776 1.266 -1.072
H -0.680 -1.309 0.284 0.065 0.580 -0.026
H 1.097 -2.435 -0.982 0.929 -1.829 0.871
H 2.290 -1.459 -2.920 -1.298 1.785 1.677
H 2.666 -0.634 -1.398 -0.080 0.748 0.000
H 1.447 0.113 -2.504 -0.623 2.130 -0.870
H -1.199 -2.414 -1.887 -0.202 -0.316 0.379
H 0.023 -2.503 -3.201 -0.647 0.894 1.394
H -0.888 -0.981 -2.849 0.942 -0.666 0.929
H -0.827 -0.404 2.461 -0.164 0.723 0.231
H -2.055 0.209 1.404 0.655 0.343 0.468
H -1.121 1.563 3.904 -2.786 -0.404 -1.951
H -2.332 2.083 2.881 -1.919 4.449 -1.811